## Enthalpies of homolysis, calculated (gas phase, 298.15 K, ±0.5 kcal/mol)

### N#Cc1ccc(CC(O)Cl)cc1

bond: radicals formed, enthalpy of homolysis (kcal/mol)
C-C: [C]#N + OC(Cl)Cc1cc[c]cc1, 133.4
C-C: N#Cc1cc[c]cc1 + [CH2]C(O)Cl, 103.8
C-C: [CH2]c1ccc(C#N)cc1 + O[CH]Cl, 75.3
C-O: N#Cc1ccc(C[CH]Cl)cc1 + [OH] (hydroxyl radical), 96.8
C-Cl: N#Cc1ccc(C[CH]O)cc1 + [Cl] (chlorine atom), 84.0
C-H: N#Cc1[c]cc(CC(O)Cl)cc1 + [H] (hydrogen atom), 114.6
C-H: N#Cc1c[c]c(CC(O)Cl)cc1 + [H] (hydrogen atom), 113.2
C-H: N#Cc1ccc([CH]C(O)Cl)cc1 + [H] (hydrogen atom), 90.5
C-H: N#Cc1ccc(C[C](O)Cl)cc1 + [H] (hydrogen atom), 95.2
O-H: N#Cc1ccc(CC([O])Cl)cc1 + [H] (hydrogen atom), 106.7

### CC(C)(N)CO

C-C: [CH3] (methyl radical) + C[C](N)CO, 84.4
C-N: C[C](C)CO + [NH2] (amino radical), 88.6
C-C: C[C](C)N + [CH2]O, 81.7
C-O: [CH2]C(C)(C)N + [OH] (hydroxyl radical), 96.8
C-H: [CH2]C(C)(N)CO + [H] (hydrogen atom), 101.9
N-H: CC(C)([NH])CO + [H] (hydrogen atom), 101.2
C-H: CC(C)(N)[CH]O + [H] (hydrogen atom), 94.3
O-H: CC(C)(N)C[O] + [H] (hydrogen atom), 106.6

### OCCc1ccc(C2CCC2)cc1

C-O: [OH] (hydroxyl radical) + [CH2]Cc1ccc(C2CCC2)cc1, 95.8
C-C: [CH2]O + [CH2]c1ccc(C2CCC2)cc1, 75.3
C-C: [CH2]CO + [c]1ccc(C2CCC2)cc1, 104.3
C-C: OCCc1cc[c]cc1 + [CH]1CCC1, 104.0
O-H: [O]CCc1ccc(C2CCC2)cc1 + [H] (hydrogen atom), 105.9
C-H: O[CH]Cc1ccc(C2CCC2)cc1 + [H] (hydrogen atom), 95.2
C-H: OC[CH]c1ccc(C2CCC2)cc1 + [H] (hydrogen atom), 89.6
C-H: OCCc1[c]cc(C2CCC2)cc1 + [H] (hydrogen atom), 112.3
C-H: OCCc1c[c]c(C2CCC2)cc1 + [H] (hydrogen atom), 112.5
C-H: OCCc1ccc([C]2CCC2)cc1 + [H] (hydrogen atom), 86.0
C-H: OCCc1ccc(C2[CH]CC2)cc1 + [H] (hydrogen atom), 100.2
C-H: OCCc1ccc(C2C[CH]C2)cc1 + [H] (hydrogen atom), 100.1